# Bonds broken and formed (calculated, gas phase, 298.15 K, bond dissociation enthalpies in kcal/mol, ±0.6 kcal/mol)

CC(=O)C1CC(Br)CCC1[N+](=O)[O-] + ammonia (N) → NC1CC(Br)CCC1[N+](=O)[O-] + acetaldehyde (CC=O); broken C-C in CC(=O)C1CC(Br)CCC1[N+](=O)[O-] 83.5, N-H in ammonia (N) 107.2; formed C-N in NC1CC(Br)CCC1[N+](=O)[O-] 87.4, C-H in acetaldehyde (CC=O) 89.1; ΔH 190.7 - 176.5 = 14.2 kcal/mol